Calculated enthalpies of isomers (gas phase, 298.15 K):

C13H16O2 (±0.03 eV):

isomer: relative enthalpy (eV)
C=C(C)[C@H](O)CC(=O)Cc1ccccc1: 0.000
CC(C)C(=O)/C=C/[C@H](O)c1ccccc1: 0.068
CC[C@H](O)/C=C/C(=O)Cc1ccccc1: 0.070
C#CC[C@H](O)[C@H](O)Cc1ccc(C)cc1: 1.078

C14H11N3S (±0.012 eV):

C(=N\c1snc2ccccc12)/Nc1ccccc1: 0.000
C(=N/c1snc2ccccc12)/Nc1ccccc1: 0.047

C6H11F3N4OSi (±0.03 eV):

CC[Si@](C)(CC(F)(F)F)n1nnc(O)n1: 0.000
C[Si](C)(C)COc1nnn(C(F)(F)F)n1: 1.723